Computed electron affinities of radicals (isolated molecules, 298.15 K, machine-learned potential, ±2 kJ/mol):

radical	anion	electron affinity (kJ/mol)
[NH]CC1COC(CO)C1	[NH-]CC1COC(CO)C1	110
[S]N1CCOC(C2CC2)C1	[S-]N1CCOC(C2CC2)C1	142
CCc1cccc(NC(=O)[CH]N(C)C)c1	CCc1cccc(NC(=O)[CH-]N(C)C)c1	154
NCC1COC(C[O])C1	NCC1COC(C[O-])C1	207
CS(=O)(=O)CC#C[CH]C(=O)O	CS(=O)(=O)CC#C[CH-]C(=O)O	251
C[N]c1cc(C=O)ccc1C(N)=O	C[N-]c1cc(C=O)ccc1C(N)=O	259
CCc1cccc([N]C(=O)CN(C)C)c1	CCc1cccc([N-]C(=O)CN(C)C)c1	267
CS(=O)(=O)[CH]C#CCC(=O)O	CS(=O)(=O)[CH-]C#CCC(=O)O	272
[CH2]S(=O)(=O)CC#CCC(=O)O	[CH2-]S(=O)(=O)CC#CCC(=O)O	278
CNc1cc(C=O)ccc1C([NH])=O	CNc1cc(C=O)ccc1C([NH-])=O	334
CS(=O)(=O)CC#CCC([O])=O	CS(=O)(=O)CC#CCC(=O)[O-]	402